## Bond strengths (calculated, gas phase, 298.15 K, some bonds left out, ±0.02 eV)

### CCC1COC(=O)C1NC(C)=O

bond	radicals formed	bond dissociation enthalpy (eV)
N-H	CCC1COC(=O)C1[N]C(C)=O + [H]	4.667
C-H	[CH2]CC1COC(=O)C1NC(C)=O + [H]	4.384
C-H	C[CH]C1COC(=O)C1NC(C)=O + [H]	4.285
C-H	[CH2]C(=O)NC1C(=O)OCC1CC + [H]	4.267
C-H	CC[C]1COC(=O)C1NC(C)=O + [H]	4.264
C-H	CCC1[CH]OC(=O)C1NC(C)=O + [H]	4.259
C-N	CCC1COC(=O)C1[NH] + C[C]=O	4.199
C-N	CCC1[CH]C(=O)OC1 + CC([NH])=O	4.006
C-C	[CH2]C + CC(=O)NC1[CH]COC1=O	3.930
C-C	[CH3] + [CH2]C1COC(=O)C1NC(C)=O	3.915
C-C	CCC1COC(=O)C1N[C]=O + [CH3]	3.893
C-H	CCC1COC(=O)[C]1NC(C)=O + [H]	3.670

### N=CC=CC(=O)O

bond	radicals formed	bond dissociation enthalpy (eV)
C-H	N=CC=[C]C(=O)O + [H]	4.905
O-H	N=CC=CC([O])=O + [H]	4.777
C-O	N=CC=C[C]=O + [OH]	4.723
C-H	N=C[C]=CC(=O)O + [H]	4.709
C-C	[CH]=CC=N + O=[C]O	4.524
C-C	[CH]=N + [CH]=CC(=O)O	4.497
C-H	N=[C]C=CC(=O)O + [H]	4.223
N-H	[N]=CC=CC(=O)O + [H]	3.971

### NCc1ccccc1-c1ccccc1

bond	radicals formed	bond dissociation enthalpy (eV)
C-C	NCc1[c]cccc1 + [c]1ccccc1	5.056
C-H	NCc1cc[c]cc1-c1ccccc1 + [H]	4.887
C-H	NCc1ccccc1-c1cc[c]cc1 + [H]	4.887
C-H	NCc1c[c]ccc1-c1ccccc1 + [H]	4.885
C-H	NCc1ccc[c]c1-c1ccccc1 + [H]	4.882
C-H	NCc1ccccc1-c1[c]cccc1 + [H]	4.882
C-H	NCc1ccccc1-c1c[c]ccc1 + [H]	4.875
C-H	NCc1[c]cccc1-c1ccccc1 + [H]	4.861
N-H	[NH]Cc1ccccc1-c1ccccc1 + [H]	4.341
C-C	[CH2]N + [c]1ccccc1-c1ccccc1	4.072
C-H	N[CH]c1ccccc1-c1ccccc1 + [H]	3.479
C-N	[NH2] + [CH2]c1ccccc1-c1ccccc1	3.171

### C=CC(C#CC)OC=COC(C)=O

bond	radicals formed	bond dissociation enthalpy (eV)
C-C	[C]#CC(C=C)OC=COC(C)=O + [CH3]	5.481
C-H	C=CC(C#CC)OC=[C]OC(C)=O + [H]	4.907
C-H	[CH]=CC(C#CC)OC=COC(C)=O + [H]	4.867
C-H	C=CC(C#CC)O[C]=COC(C)=O + [H]	4.810
C-H	C=[C]C(C#CC)OC=COC(C)=O + [H]	4.791
C-C	C=C[CH]OC=COC(C)=O + [C]#CC	4.587
C-O	C=CC([O])C#CC + [CH]=COC(C)=O	4.360
C-H	[CH2]C(=O)OC=COC(C#CC)C=C + [H]	4.279
C-O	[CH]=COC(C#CC)C=C + CC([O])=O	4.265
C-C	C=CC(C#CC)OC=CO[C]=O + [CH3]	4.135
C-H	[CH2]C#CC(C=C)OC=COC(C)=O + [H]	3.978
C-C	[CH]=C + CC#C[CH]OC=COC(C)=O	3.725
C-H	C=C[C](C#CC)OC=COC(C)=O + [H]	3.213
C-O	C=CC(C#CC)OC=C[O] + C[C]=O	2.920
C-O	C=C[CH]C#CC + CC(=O)OC=C[O]	1.536

### C=C(C)COC=CCCO

bond	radicals formed	bond dissociation enthalpy (eV)
C-H	[CH]=C(C)COC=CCCO + [H]	4.862
C-H	C=C(C)COC=[C]CCO + [H]	4.747
C-H	C=C(C)CO[C]=CCCO + [H]	4.656
O-H	C=C(C)COC=CCC[O] + [H]	4.587
C-C	[CH]=COCC(=C)C + [CH2]CO	4.486
C-C	C=[C]COC=CCCO + [CH3]	4.368
C-O	C=C(C)C[O] + [CH]=CCCO	4.347
C-C	C=[C]C + [CH2]OC=CCCO	4.193
C-O	[CH2]CC=COCC(=C)C + [OH]	4.135
C-H	C=C(C)COC=CC[CH]O + [H]	4.073
C-H	[CH2]C(=C)COC=CCCO + [H]	3.858
C-H	C=C(C)COC=C[CH]CO + [H]	3.690
C-C	[CH2]C=COCC(=C)C + [CH2]O	3.098
C-O	[CH2]C(=C)C + [O]C=CCCO	2.090

### CC(=O)Nc1oc(O)cc1S

bond	radicals formed	bond dissociation enthalpy (eV)
C-H	CC(=O)Nc1oc(O)[c]c1S + [H]	5.272
C-O	CC(=O)Nc1o[c]cc1S + [OH]	5.101
C-N	CC([NH])=O + Oc1cc(S)[c]o1	5.057
C-H	[CH2]C(=O)Nc1oc(O)cc1S + [H]	4.280
C-S	CC(=O)Nc1[c]cc(O)o1 + [SH]	4.130
C-C	[CH3] + O=[C]Nc1oc(O)cc1S	3.926
N-H	CC(=O)[N]c1oc(O)cc1S + [H]	3.434
S-H	CC(=O)Nc1oc(O)cc1[S] + [H]	3.170
C-N	C[C]=O + [NH]c1oc(O)cc1S	2.799
O-H	CC(=O)Nc1oc([O])cc1S + [H]	2.795

### O=C(O)c1cncc(Cl)c1

bond	radicals formed	bond dissociation enthalpy (eV)
C-H	O=C(O)c1[c]c(Cl)cnc1 + [H]	5.004
O-H	[O]C(=O)c1cncc(Cl)c1 + [H]	4.810
C-O	O=[C]c1cncc(Cl)c1 + [OH]	4.774
C-H	O=C(O)c1[c]ncc(Cl)c1 + [H]	4.738
C-H	O=C(O)c1cn[c]c(Cl)c1 + [H]	4.719
C-C	O=[C]O + Clc1c[c]cnc1	4.588
C-Cl	O=C(O)c1c[c]cnc1 + [Cl]	4.171

### CP(C)C=CC=CCl

bond	radicals formed	bond dissociation enthalpy (eV)
C-C	[CH]=CP(C)C + [CH]=CCl	5.039
C-H	CP(C)C=CC=[C]Cl + [H]	4.748
C-H	CP(C)[C]=CC=CCl + [H]	4.441
C-H	CP(C)C=C[C]=CCl + [H]	4.422
C-H	CP(C)C=[C]C=CCl + [H]	4.261
C-H	[CH2]P(C)C=CC=CCl + [H]	4.241
C-Cl	[CH]=CC=CP(C)C + [Cl]	4.155
C-P	C[P]C + [CH]=CC=CCl	3.722
C-P	[CH3] + C[P]C=CC=CCl	2.930